**Tautomeric equilibria (calculated, gas phase, 298.15 K, machine-learned potential, ±0.03 eV)**

{"tautomer_a": "CC(C)(C)C(N=C(O)c1ccccc1)C(=N)O", "tautomer_b": "CC(C)(C)C(NC(=O)c1ccccc1)C(N)=O", "delta_h_a_to_b_ev": -1.104, "delta_g_a_to_b_ev": -1.115}
{"tautomer_a": "CC(C)(C)C(NC(=O)c1ccccc1)C(=N)O", "tautomer_b": "CC(C)(C)C(NC(=O)c1ccccc1)C(N)=O", "delta_h_a_to_b_ev": -0.589, "delta_g_a_to_b_ev": -0.581}
{"tautomer_a": "CC(C)(C)C(N=C(O)c1ccccc1)C(N)=O", "tautomer_b": "CC(C)(C)C(NC(=O)c1ccccc1)C(N)=O", "delta_h_a_to_b_ev": -0.548, "delta_g_a_to_b_ev": -0.555}
{"tautomer_a": "CC(C)(C)C(N=C(O)c1ccccc1)=C(N)O", "tautomer_b": "CC(C)(C)C(NC(=O)c1ccccc1)C(N)=O", "delta_h_a_to_b_ev": -1.616, "delta_g_a_to_b_ev": -1.602}
{"tautomer_a": "CC(C)(C)C(N=C(O)c1ccccc1)S(C)(=O)=O", "tautomer_b": "CC(C)(C)C(NC(=O)c1ccccc1)S(C)(=O)=O", "delta_h_a_to_b_ev": -0.441, "delta_g_a_to_b_ev": -0.481}
{"tautomer_a": "CC(C)(C)C(O)N=C(O)c1ccccc1", "tautomer_b": "CC(C)(C)C(O)NC(=O)c1ccccc1", "delta_h_a_to_b_ev": -0.522, "delta_g_a_to_b_ev": -0.530}